Computed bond strengths (isolated molecules, 298.15 K, from a machine-learned potential, ±0.6 kcal/mol)

CC(=O)OCOC(=O)NC[N+](=O)[O-]:

bond	radicals formed	bond dissociation enthalpy (kcal/mol)
C-C	[CH3] + O=[C]OCOC(=O)NC[N+](=O)[O-]	95.5
C-O	C[C]=O + [O]COC(=O)NC[N+](=O)[O-]	96.8
C-O	CC([O])=O + [CH2]OC(=O)NC[N+](=O)[O-]	90.8
C-O	[CH2]OC(C)=O + [O]C(=O)NC[N+](=O)[O-]	93.3
C-O	CC(=O)OC[O] + O=[C]NC[N+](=O)[O-]	99.3
C-N	CC(=O)OCO[C]=O + [NH]C[N+](=O)[O-]	102.1
C-N	CC(=O)OCOC([NH])=O + [CH2][N+](=O)[O-]	98.6
C-H	[CH2]C(=O)OCOC(=O)NC[N+](=O)[O-] + [H]	98.7
C-H	CC(=O)O[CH]OC(=O)NC[N+](=O)[O-] + [H]	102.1
N-H	CC(=O)OCOC(=O)[N]C[N+](=O)[O-] + [H]	111.9
C-H	CC(=O)OCOC(=O)N[CH][N+](=O)[O-] + [H]	89.5
C-N	[CH2]NC(=O)OCOC(C)=O + O=[N+][O-]	55.9

CSCSCO:

bond	radicals formed	bond dissociation enthalpy (kcal/mol)
C-S	[CH3] + OCSC[S]	74.6
C-S	C[S] + [CH2]SCO	68.2
C-S	[CH2]SC + OC[S]	68.3
C-S	CSC[S] + [CH2]O	73.3
C-O	[CH2]SCSC + [OH]	89.4
C-H	[CH2]SCSCO + [H]	95.1
C-H	CS[CH]SCO + [H]	91.7
C-H	CSCS[CH]O + [H]	91.4
O-H	CSCSC[O] + [H]	105.4

CN=C(COc1ccccc1)c1ccccc1:

bond	radicals formed	bond dissociation enthalpy (kcal/mol)
C-N	[CH3] + [N]=C(COc1ccccc1)c1ccccc1	73.8
C-C	CN=[C]c1ccccc1 + [CH2]Oc1ccccc1	83.1
C-O	[CH2]C(=NC)c1ccccc1 + [O]c1ccccc1	55.8
C-O	CN=C(C[O])c1ccccc1 + [c]1ccccc1	102.0
C-C	CN=[C]COc1ccccc1 + [c]1ccccc1	102.0
C-H	[CH2]N=C(COc1ccccc1)c1ccccc1 + [H]	84.3
C-H	CN=C([CH]Oc1ccccc1)c1ccccc1 + [H]	86.1
C-H	CN=C(COc1[c]cccc1)c1ccccc1 + [H]	113.0
C-H	CN=C(COc1c[c]ccc1)c1ccccc1 + [H]	112.3
C-H	CN=C(COc1cc[c]cc1)c1ccccc1 + [H]	113.6
C-H	CN=C(COc1ccccc1)c1[c]cccc1 + [H]	112.6
C-H	CN=C(COc1ccccc1)c1c[c]ccc1 + [H]	112.7
C-H	CN=C(COc1ccccc1)c1cc[c]cc1 + [H]	112.8